# Enthalpies of homolysis, computed (isolated molecules, 298.15 K, ±2 kJ/mol)

## CC(=O)n1cccc1

bond: radicals formed, enthalpy of homolysis (kJ/mol)
C-N: C[C]=O + C1=C[N]C=C1, 351.6
C-C: [CH3] + O=[C]n1cccc1, 377.5
C-H: [CH2]C(=O)n1cccc1 + [H], 411.5
C-H: CC(=O)n1c[c]cc1 + [H], 498.7
C-H: CC(=O)n1[c]ccc1 + [H], 499.6

## CS(=O)CN=CBr

C-S: C[S]=O + [CH2]N=CBr, 170.1
C-S: [CH3] + O=[S]CN=CBr, 232.5
C-Br: [CH]=NCS(C)=O + [Br], 304.5
C-N: [CH2]S(C)=O + [N]=CBr, 323.0
C-H: CS(=O)[CH]N=CBr + [H], 369.8
C-H: CS(=O)CN=[C]Br + [H], 414.7
C-H: [CH2]S(=O)CN=CBr + [H], 426.9

## CCCC(C)C[N+](=O)[O-]

C-N: [CH2]C(C)CCC + O=[N+][O-], 262.4
C-C: [CH2]CC + C[CH]C[N+](=O)[O-], 367.3
C-C: [CH2]C + [CH2]C(C)C[N+](=O)[O-], 370.9
C-C: CCC[CH]C[N+](=O)[O-] + [CH3], 371.1
C-C: [CH3] + [CH2]CC(C)C[N+](=O)[O-], 371.6
C-C: C[CH]CCC + [CH2][N+](=O)[O-], 374.4
C-H: CCC[C](C)C[N+](=O)[O-] + [H], 401.4
C-H: CCCC(C)[CH][N+](=O)[O-] + [H], 405.1
C-H: C[CH]CC(C)C[N+](=O)[O-] + [H], 409.9
C-H: CC[CH]C(C)C[N+](=O)[O-] + [H], 415.2
C-H: [CH2]CCC(C)C[N+](=O)[O-] + [H], 425.3
C-H: [CH2]C(CCC)C[N+](=O)[O-] + [H], 425.6

## CC(C)c1ccc(F)o1

C-C: [CH3] + C[CH]c1ccc(F)o1, 308.3
C-H: C[C](C)c1ccc(F)o1 + [H], 345.0
C-H: [CH2]C(C)c1ccc(F)o1 + [H], 428.7
C-C: C[CH]C + Fc1cc[c]o1, 467.3
C-H: CC(C)c1[c]cc(F)o1 + [H], 501.3
C-H: CC(C)c1c[c]c(F)o1 + [H], 509.2
C-F: CC(C)c1cc[c]o1 + [F], 544.8